# Conformers (calculated, isolated molecules, atoms numbered as in the SMILES, hydrogens last, ±0.1 kcal/mol)

## OC[C@H]1[C@H](F)N[C@H](B(O)O)[C@]1(Oc1nnon1)C(F)F

conformer: shape | energy above the lowest (kcal/mol)
1: H21-O1-C2-C3 179°; O1-C2-C3-C4 173°; N6-C7-B8-O9 -14°; C7-B8-O9-H28 3°; C7-B8-O10-H29 -177°; hydrogen bond O9-H···N6 2.18 Å | 0.00
2: H21-O1-C2-C3 94°; O1-C2-C3-C4 -177°; N6-C7-B8-O9 -14°; C7-B8-O9-H28 179°; C7-B8-O10-H29 3°; hydrogen bond O10-H···N17 2.02 Å | 1.18
3: H21-O1-C2-C3 173°; O1-C2-C3-C4 166°; N6-C7-B8-O9 -173°; C7-B8-O9-H28 9°; C7-B8-O10-H29 178° | 1.67
4: H21-O1-C2-C3 -177°; O1-C2-C3-C4 178°; N6-C7-B8-O9 148°; C7-B8-O9-H28 7°; C7-B8-O10-H29 180° | 3.16
5: H21-O1-C2-C3 71°; O1-C2-C3-C4 60°; N6-C7-B8-O9 -172°; C7-B8-O9-H28 -175°; C7-B8-O10-H29 -7°; hydrogen bond N6-H···N14 2.18 Å; hydrogen bond O10-H···N6 2.13 Å | 3.59

## OC[C@H]1[C@H]2CCC[C@@H]2CS[C@H]1Oc1ccc2ccccc2c1

1: H23-O1-C2-C3 -55°; O1-C2-C3-C4 -54°; S10-C11-O12-C13 -78°; C11-O12-C13-C14 -177°; C2 on C3 axial; C5 on C4 equatorial; C7 on C8 equatorial; O12 on C11 equatorial | 0.00
2: H23-O1-C2-C3 -55°; O1-C2-C3-C4 -53°; S10-C11-O12-C13 -82°; C11-O12-C13-C14 10°; C2 on C3 axial; C5 on C4 equatorial; C7 on C8 equatorial; O12 on C11 equatorial | 1.31
3: H23-O1-C2-C3 56°; O1-C2-C3-C4 158°; S10-C11-O12-C13 -92°; C11-O12-C13-C14 26°; C2 on C3 axial; C5 on C4 equatorial; C7 on C8 equatorial; O12 on C11 equatorial | 1.56
4: H23-O1-C2-C3 -54°; O1-C2-C3-C4 -54°; S10-C11-O12-C13 -158°; C11-O12-C13-C14 -175°; C2 on C3 axial; C5 on C4 equatorial; C7 on C8 equatorial; O12 on C11 equatorial | 1.68
5: H23-O1-C2-C3 71°; O1-C2-C3-C4 82°; S10-C11-O12-C13 -80°; C11-O12-C13-C14 -172°; C2 on C3 axial; C5 on C4 equatorial; C7 on C8 equatorial; O12 on C11 equatorial | 1.73

## OC[C@@H]1C[C@@H](B(O)O)C1

1: H10-O1-C2-C3 -61°; O1-C2-C3-C4 -66°; C4-C5-B6-O7 -93°; C5-B6-O7-H17 -3°; C5-B6-O8-H18 -177° | 0.00
2: H10-O1-C2-C3 178°; O1-C2-C3-C4 -69°; C4-C5-B6-O7 -84°; C5-B6-O7-H17 -2°; C5-B6-O8-H18 -177° | 0.16
3: H10-O1-C2-C3 -180°; O1-C2-C3-C4 51°; C4-C5-B6-O7 140°; C5-B6-O7-H17 -1°; C5-B6-O8-H18 1° | 2.11
4: H10-O1-C2-C3 -66°; O1-C2-C3-C4 54°; C4-C5-B6-O7 -166°; C5-B6-O7-H17 -177°; C5-B6-O8-H18 178° | 2.85
5: H10-O1-C2-C3 177°; O1-C2-C3-C4 -70°; C4-C5-B6-O7 -94°; C5-B6-O7-H17 176°; C5-B6-O8-H18 -177° | 3.06